Conformers, calculated (isolated molecules, atoms numbered as in the SMILES, hydrogens last, ±0.1 kcal/mol)

**O=S(=O)(c1ncnc2ncoc12)[C@H]1C[C@H]2CCCO[C@H]21**

conformer	shape	energy above the lowest (kcal/mol)
1	O1-S2-C4-N5 -46°; O1-S2-C13-C14 58°; C14 on C15 axial; C13 on C20 axial	0.00
2	O1-S2-C4-N5 -158°; O1-S2-C13-C14 -30°	0.22
3	O1-S2-C4-N5 69°; O1-S2-C13-C14 83°	1.51
4	O1-S2-C4-N5 102°; O1-S2-C13-C14 -25°	1.82

**O=S(=O)(c1ncnc2ncoc12)[C@H]1C[C@@H]2CCCO[C@H]21**

conformer	shape	energy above the lowest (kcal/mol)
1	O1-S2-C4-N5 58°; O1-S2-C13-C14 88°; C14 on C15 equatorial; C13 on C20 equatorial	0.00
2	O1-S2-C4-N5 -106°; O1-S2-C13-C14 98°; C14 on C15 equatorial; C13 on C20 equatorial	2.39
3	O1-S2-C4-N5 68°; O1-S2-C13-C14 87°	2.87
4	O1-S2-C4-N5 -26°; O1-S2-C13-C14 14°; C14 on C15 equatorial; C13 on C20 equatorial	2.91

**O=S(=O)(c1ncnc2ncoc12)[C@H]1C[C@@H]2CCCO[C@@H]21**

conformer	shape	energy above the lowest (kcal/mol)
1	O1-S2-C4-N5 134°; O1-S2-C13-C14 -41°	0.00
2	O1-S2-C4-N5 -165°; O1-S2-C13-C14 -61°	1.07
3	O1-S2-C4-N5 -113°; O1-S2-C13-C14 -173°	1.76
4	O1-S2-C4-N5 -143°; O1-S2-C13-C14 87°	2.04

**O=S(=O)(c1ncncc1CO)c1nc[nH]c1/N=N/c1nn[nH]n1**

conformer	shape	energy above the lowest (kcal/mol)
1	O1-S2-C4-N5 -127°; C8-C9-C10-O11 94°; C9-C10-O11-H28 71°; O1-S2-C12-N13 -134°; N15-C16-N17-N18 2°; hydrogen bond O11-H···O1 2.04 Å	0.00
2	O1-S2-C4-N5 -100°; C8-C9-C10-O11 -96°; C9-C10-O11-H28 -73°; O1-S2-C12-N13 -158°; N15-C16-N17-N18 1°; hydrogen bond O11-H···O3 2.02 Å	0.09
3	O1-S2-C4-N5 -127°; C8-C9-C10-O11 96°; C9-C10-O11-H28 73°; O1-S2-C12-N13 16°; N15-C16-N17-N18 -2°; hydrogen bond O11-H···O1 2.02 Å	0.09
4	O1-S2-C4-N5 -51°; C8-C9-C10-O11 112°; C9-C10-O11-H28 81°; O1-S2-C12-N13 -17°; N15-C16-N17-N18 0°; hydrogen bond O11-H···O3 2.00 Å	0.19
5	O1-S2-C4-N5 -94°; C8-C9-C10-O11 9°; C9-C10-O11-H28 -177°; O1-S2-C12-N13 -161°; N15-C16-N17-N18 2°	2.08